Effects of one substituent (calculated, gas phase, 298.15 K, machine-learned potential, ±2 kJ/mol)

**Bond dissociation enthalpy**

substituent: molecule | product | bond dissociation enthalpy (kJ/mol)
2-thienyl: O=[N+]([O-])CC(Br)c1cccs1 | [CH2][N+](=O)[O-] + Br[CH]c1cccs1 | 311
cyano: N#CC(Br)C[N+](=O)[O-] | N#C[CH]Br + [CH2][N+](=O)[O-] | 325
hydroxy: O=[N+]([O-])CC(O)Br | [CH2][N+](=O)[O-] + O[CH]Br | 365
H: O=[N+]([O-])CCBr | [CH2][N+](=O)[O-] + [CH2]Br | 369
trifluoromethoxy: O=[N+]([O-])CC(Br)OC(F)(F)F | [CH2][N+](=O)[O-] + FC(F)(F)O[CH]Br | 371
fluoro: O=[N+]([O-])CC(F)Br | [CH2][N+](=O)[O-] + F[CH]Br | 372
acetoxy: CC(=O)OC(Br)C[N+](=O)[O-] | CC(=O)O[CH]Br + [CH2][N+](=O)[O-] | 375

substituent: molecule | product | bond dissociation enthalpy (kJ/mol)
4-cyanophenyl: N#Cc1ccc(NC(=S)NCF)cc1 | N#Cc1ccc(N[C]=S)cc1 + [NH]CF | 366
ethyl: CCNC(=S)NCF | CCN[C]=S + [NH]CF | 375
propargyl: C#CCNC(=S)NCF | C#CCN[C]=S + [NH]CF | 375
vinyl: C=CNC(=S)NCF | C=CN[C]=S + [NH]CF | 376
H: NC(=S)NCF | N[C]=S + [NH]CF | 380
dimethylamino: CN(C)NC(=S)NCF | CN(C)N[C]=S + [NH]CF | 385
formyl: O=CNC(=S)NCF | O=CN[C]=S + [NH]CF | 395

**Proton affinity**

substituent: molecule | product | proton affinity (kJ/mol)
carbamoyl: CC(=O)NCNC(=O)c1cccc(C(N)=O)c1 | CC(=O)NCNC(=[OH+])c1cccc(C(N)=O)c1 | 909
hydroxy: CC(=O)NCNC(=O)c1cccc(O)c1 | CC(=O)NCNC(=[OH+])c1cccc(O)c1 | 913
methoxy: COc1cccc(C(=O)NCNC(C)=O)c1 | COc1cccc(C(=[OH+])NCNC(C)=O)c1 | 918
nitro: CC(=O)NCNC(=O)c1cccc([N+](=O)[O-])c1 | CC(=O)NCNC(=[OH+])c1cccc([N+](=O)[O-])c1 | 924
trifluoromethyl: CC(=O)NCNC(=O)c1cccc(C(F)(F)F)c1 | CC(=O)NCNC(=[OH+])c1cccc(C(F)(F)F)c1 | 929
chloro: CC(=O)NCNC(=O)c1cccc(Cl)c1 | CC(=O)NCNC(=[OH+])c1cccc(Cl)c1 | 938
amino: CC(=O)NCNC(=O)c1cccc(N)c1 | CC(=O)NCNC(=[OH+])c1cccc(N)c1 | 957
hydroxymethyl: CC(=O)NCNC(=O)c1cccc(CO)c1 | CC(=O)NCNC(=[OH+])c1cccc(CO)c1 | 961